Computed deprotonation enthalpies of NC(=O)C1OCCC1S (isolated molecules, 298.15 K, machine-learned potential, ±0.5 kcal/mol)

ion formed: atom; deprotonation enthalpy (kcal/mol)
NC(=O)C1OCCC1[S-]: S; 339.0
[NH-]C(=O)C1OCCC1S: N; 355.4
NC(=O)[C-]1OCCC1S: C; 368.4